# Bond dissociation enthalpy by substituent, calculated (isolated molecules, 298.15 K, ±0.02 eV)

| substituent | molecule | product | bond dissociation enthalpy (eV) |
| --- | --- | --- | --- |
| vinyl | C=CC(N)C(=O)NCN(C)C | C=C[CH]C(=O)NCN(C)C + [NH2] | 3.219 |
| amino | CN(C)CNC(=O)C(N)N | CN(C)CNC(=O)[CH]N + [NH2] | 3.239 |
| cyano | CN(C)CNC(=O)C(N)C#N | CN(C)CNC(=O)[CH]C#N + [NH2] | 3.263 |
| methoxycarbonyl | COC(=O)C(N)C(=O)NCN(C)C | COC(=O)[CH]C(=O)NCN(C)C + [NH2] | 3.425 |
| tert-butyl | CN(C)CNC(=O)C(N)C(C)(C)C | CN(C)CNC(=O)[CH]C(C)(C)C + [NH2] | 3.577 |